Vibrations, computed (gas phase, harmonic)

**N#Cc1ccc([C@H](N)Cc2ccccc2)cc1, C15H14N2**

Frequencies (harmonic, cm-1): 30, 33, 40, 62, 93, 135, 141, 232, 249, 258, 306, 337, 375, 409, 412, 445, 470, 513, 531, 559, 565, 591, 628, 655, 711, 724, 746, 765, 818, 842, 859, 861, 864, 876, 921, 940, 977, 989, 1000, 1007, 1008, 1019, 1039, 1050, 1096, 1110, 1127, 1170, 1179, 1194, 1199, 1216, 1223, 1233, 1269, 1306, 1320, 1334, 1340, 1360, 1382, 1405, 1445, 1480, 1489, 1532, 1545, 1612, 1632, 1653, 1654, 1662, 2280, 2968, 3044, 3098, 3166, 3175, 3176, 3188, 3196, 3199, 3208, 3209, 3213, 3493, 3580
Zero-point energy: 667 kJ/mol
Entropy at 298.15 K (vibrations below 60 cm^-1 counted as 60): 509.7 J/(mol K)
Rotational constants (GHz): 1.844, 0.175, 0.168

**N#Cc1ccc(C[C@H](N)[C@@H]2CO2)cc1, C11H12N2O**

Frequencies (harmonic, cm-1): 38, 44, 49, 88, 128, 151, 182, 264, 277, 311, 325, 375, 409, 427, 472, 512, 529, 548, 576, 656, 712, 748, 823, 834, 856, 863, 871, 879, 921, 960, 977, 991, 1011, 1041, 1083, 1100, 1130, 1154, 1164, 1180, 1199, 1212, 1220, 1237, 1269, 1287, 1301, 1320, 1348, 1363, 1393, 1444, 1473, 1486, 1536, 1547, 1612, 1657, 1660, 2281, 2971, 3044, 3099, 3112, 3135, 3178, 3189, 3208, 3209, 3210, 3497, 3581
Zero-point energy: 556 kJ/mol
Entropy at 298.15 K (vibrations below 60 cm^-1 counted as 60): 475.0 J/(mol K)
Rotational constants (GHz): 2.345, 0.271, 0.262

**N#Cc1ccc(C[C@H](N)CN)cc1, C10H13N3**

Frequencies (harmonic, cm-1): 44, 50, 57, 127, 140, 162, 227, 231, 271, 311, 344, 373, 410, 432, 473, 477, 535, 549, 579, 656, 715, 752, 825, 837, 851, 856, 873, 910, 945, 977, 986, 992, 1038, 1042, 1092, 1114, 1138, 1178, 1198, 1219, 1233, 1238, 1270, 1310, 1320, 1336, 1349, 1395, 1398, 1443, 1444, 1484, 1504, 1547, 1611, 1645, 1659, 1660, 2280, 2932, 2997, 3039, 3081, 3094, 3178, 3192, 3208, 3209, 3497, 3512, 3584, 3600
Zero-point energy: 576 kJ/mol
Entropy at 298.15 K (vibrations below 60 cm^-1 counted as 60): 466.7 J/(mol K)
Rotational constants (GHz): 2.619, 0.315, 0.307

**N#Cc1ccc(C[C@H](N)Cc2ccccc2)cc1, C16H16N2**

Frequencies (harmonic, cm-1): 28, 29, 36, 64, 74, 82, 141, 154, 206, 246, 275, 312, 335, 361, 409, 412, 425, 430, 460, 492, 533, 549, 570, 601, 629, 656, 712, 715, 748, 767, 819, 843, 850, 856, 860, 866, 897, 908, 937, 977, 989, 992, 1006, 1008, 1019, 1036, 1041, 1050, 1099, 1126, 1151, 1158, 1174, 1198, 1199, 1219, 1232, 1236, 1240, 1267, 1296, 1320, 1333, 1346, 1355, 1364, 1395, 1415, 1444, 1478, 1486, 1490, 1533, 1547, 1611, 1632, 1654, 1657, 1660, 2280, 2951, 3038, 3042, 3091, 3098, 3166, 3175, 3178, 3187, 3189, 3196, 3208, 3208, 3209, 3493, 3575
Zero-point energy: 742 kJ/mol
Entropy at 298.15 K (vibrations below 60 cm^-1 counted as 60): 536.2 J/(mol K)
Rotational constants (GHz): 1.216, 0.147, 0.145

**N#Cc1ccc(C[C@H](N)OC(F)(F)F)cc1, C10H9F3N2O**

Frequencies (harmonic, cm-1): 29, 31, 51, 68, 88, 130, 146, 190, 240, 278, 347, 375, 395, 410, 414, 442, 456, 508, 548, 549, 587, 616, 639, 656, 689, 711, 767, 813, 824, 833, 859, 881, 944, 967, 979, 991, 997, 1042, 1128, 1146, 1179, 1191, 1201, 1220, 1236, 1256, 1271, 1317, 1330, 1353, 1382, 1411, 1442, 1446, 1485, 1548, 1612, 1661, 1674, 2282, 3071, 3110, 3126, 3187, 3197, 3210, 3213, 3530, 3625
Zero-point energy: 482 kJ/mol
Entropy at 298.15 K (vibrations below 60 cm^-1 counted as 60): 504.7 J/(mol K)
Rotational constants (GHz): 1.197, 0.235, 0.218

**NC(=O)[C@H](N)CBr, C3H7BrN2O**

Frequencies (harmonic, cm-1): 62, 80, 176, 246, 292, 347, 369, 479, 510, 525, 611, 688, 736, 822, 891, 904, 1038, 1102, 1105, 1178, 1234, 1271, 1309, 1375, 1425, 1462, 1594, 1663, 1769, 3040, 3108, 3188, 3487, 3587, 3593, 3740
Zero-point energy: 293 kJ/mol
Entropy at 298.15 K (vibrations below 60 cm^-1 counted as 60): 377.9 J/(mol K)
Rotational constants (GHz): 2.837, 1.081, 0.972